**Enthalpies of homolysis (calculated, gas phase, 298.15 K, ±2 kJ/mol)**

**OCCN1CCCC1C(F)(F)F**

| bond | radicals formed | enthalpy of homolysis (kJ/mol) |
| --- | --- | --- |
| C-O | [OH] + [CH2]CN1CCCC1C(F)(F)F | 394 |
| C-C | [CH2]O + [CH2]N1CCCC1C(F)(F)F | 329 |
| C-N | [CH2]CO + FC(F)(F)C1CCC[N]1 | 336 |
| C-C | OCCN1[CH]CCC1 + F[C](F)F | 381 |
| C-F | OCCN1CCCC1[C](F)F + [F] | 527 |
| O-H | [O]CCN1CCCC1C(F)(F)F + [H] | 439 |
| C-H | O[CH]CN1CCCC1C(F)(F)F + [H] | 393 |
| C-H | OC[CH]N1CCCC1C(F)(F)F + [H] | 383 |
| C-H | OCCN1[CH]CCC1C(F)(F)F + [H] | 383 |
| C-H | OCCN1C[CH]CC1C(F)(F)F + [H] | 410 |
| C-H | OCCN1CC[CH]C1C(F)(F)F + [H] | 412 |
| C-H | OCCN1CCC[C]1C(F)(F)F + [H] | 380 |

**FC(F)(F)c1ccc(C(Cl)Cl)cc1**

| bond | radicals formed | enthalpy of homolysis (kJ/mol) |
| --- | --- | --- |
| C-F | [F] + F[C](F)c1ccc(C(Cl)Cl)cc1 | 495 |
| C-C | F[C](F)F + ClC(Cl)c1cc[c]cc1 | 461 |
| C-C | FC(F)(F)c1cc[c]cc1 + Cl[CH]Cl | 410 |
| C-Cl | FC(F)(F)c1ccc([CH]Cl)cc1 + [Cl] | 279 |
| C-H | FC(F)(F)c1[c]cc(C(Cl)Cl)cc1 + [H] | 479 |
| C-H | FC(F)(F)c1c[c]c(C(Cl)Cl)cc1 + [H] | 476 |
| C-H | FC(F)(F)c1ccc([C](Cl)Cl)cc1 + [H] | 399 |